# Reaction energies (computed, gas phase, 298.15 K, ±0.8 kcal/mol)

{"reaction": "C#Cc1cc(CO)no1 + O[N+](=O)[O-] (nitric acid) ⇌ C#Cc1onc(CO)c1[N+](=O)[O-] + O (water)", "type": "nitration of the aromatic ring with nitric acid", "heat_of_reaction_kcal_per_mol": -23.9, "delta_g_kcal_per_mol": -21.8}
{"reaction": "C#Cc1cc(CO)no1 + C (methane) ⇌ C#C (acetylene) + Cc1cc(CO)no1", "type": "exchange of groups with methane", "heat_of_reaction_kcal_per_mol": 3.0, "delta_g_kcal_per_mol": 2.6}
{"reaction": "CC(=O)c1ccc2nc(C=O)[nH]c2c1 + C#N (hydrogen cyanide) ⇌ CC(=O)c1ccc2nc(C(O)C#N)[nH]c2c1", "type": "addition of hydrogen cyanide to the carbonyl group", "heat_of_reaction_kcal_per_mol": -9.6, "delta_g_kcal_per_mol": 1.3}
{"reaction": "CC(=O)c1ccc2nc(C=O)[nH]c2c1 + ClCl (chlorine) ⇌ CC(=O)c1cc(Cl)c2nc(C=O)[nH]c2c1 + Cl (hydrogen chloride)", "type": "chlorination of the aromatic ring", "heat_of_reaction_kcal_per_mol": -27.6, "delta_g_kcal_per_mol": -27.1}